# Electron affinities of radicals, computed (isolated molecules, 298.15 K, from a machine-learned potential, ±2 kJ/mol)

radical,anion,electron affinity (kJ/mol)
CN(C)C1=C[N]C(CN)=N1,CN(C)c1c[n-]c(CN)n1,190
CN(C)c1c[nH]c(C[NH])n1,CN(C)c1c[nH]c(C[NH-])n1,135
CN(C)C1=C[N]C(Cc2ccccc2)=N1,CN(C)c1c[n-]c(Cc2ccccc2)n1,192
CN(C)C1=C[N]C(Cl)=N1,CN(C)c1c[n-]c(Cl)n1,212
CN(C)C1=C[N]C(F)=N1,CN(C)c1c[n-]c(F)n1,197